Computed electron affinities of radicals (gas phase, 298.15 K, machine-learned potential, ±0.02 eV)

radical,anion,electron affinity (eV)
CCNC(=O)N[CH]C#N,CCNC(=O)N[CH-]C#N,1.859
CCNC(=O)[N]CO,CCNC(=O)[N-]CO,2.698
CC[N]C(=O)NCO,CC[N-]C(=O)NCO,2.725
CCNC(=O)[N]CCO,CCNC(=O)[N-]CCO,2.737
CC[N]C(=O)NCCO,CC[N-]C(=O)NCCO,2.785
CCNC(=O)NC[O],CCNC(=O)NC[O-],2.829
CC[N]C(=O)NCCl,CC[N-]C(=O)NCCl,2.902
CC[N]C(=O)NCC#N,CC[N-]C(=O)NCC#N,2.917
CCNC(=O)[N]CC#N,CCNC(=O)[N-]CC#N,3.044